**Calculated conformers (isolated molecules, atoms numbered as in the SMILES, hydrogens last, ±0.4 kJ/mol)**

O=Cc1c(C(F)(F)F)ccc(C(F)(F)F)c1/C=N\O

{"conformer": "1", "shape": "O1-C2-C3-C4 134°; C3-C4-C5-F6 68°; C10-C11-C12-F13 119°; C11-C16-C17-N18 119°; C17-N18-O19-H24 -180°", "delta_e_kj_per_mol": 0.0}
{"conformer": "2", "shape": "O1-C2-C3-C4 -28°; C3-C4-C5-F6 -167°; C10-C11-C12-F13 -118°; C11-C16-C17-N18 120°; C17-N18-O19-H24 179°", "delta_e_kj_per_mol": 5.7}

C=C[C@@H](OC/C=C/OC)[Si](C)(C)C

{"conformer": "1", "shape": "C1-C2-C3-O4 -14°; C2-C3-O4-C5 -81°; C3-O4-C5-C6 -75°; O4-C5-C6-C7 116°; C6-C7-O8-C9 1°", "delta_e_kj_per_mol": 0.0}
{"conformer": "2", "shape": "C1-C2-C3-O4 138°; C2-C3-O4-C5 -67°; C3-O4-C5-C6 -70°; O4-C5-C6-C7 114°; C6-C7-O8-C9 0°", "delta_e_kj_per_mol": 1.0}
{"conformer": "3", "shape": "C1-C2-C3-O4 138°; C2-C3-O4-C5 -69°; C3-O4-C5-C6 174°; O4-C5-C6-C7 113°; C6-C7-O8-C9 1°", "delta_e_kj_per_mol": 5.3}
{"conformer": "4", "shape": "C1-C2-C3-O4 -13°; C2-C3-O4-C5 -103°; C3-O4-C5-C6 62°; O4-C5-C6-C7 -115°; C6-C7-O8-C9 -2°", "delta_e_kj_per_mol": 5.5}

CC(=O)c1cccc(CCc2ccccc2)c1

{"conformer": "1", "shape": "C1-C2-C4-C5 -177°; C7-C8-C9-C10 91°; C8-C9-C10-C11 61°; C9-C10-C11-C12 78°", "delta_e_kj_per_mol": 0.0}
{"conformer": "2", "shape": "C1-C2-C4-C5 -1°; C7-C8-C9-C10 95°; C8-C9-C10-C11 -61°; C9-C10-C11-C12 96°", "delta_e_kj_per_mol": 3.6}
{"conformer": "3", "shape": "C1-C2-C4-C5 -3°; C7-C8-C9-C10 -92°; C8-C9-C10-C11 63°; C9-C10-C11-C12 82°", "delta_e_kj_per_mol": 3.7}
{"conformer": "4", "shape": "C1-C2-C4-C5 -179°; C7-C8-C9-C10 -92°; C8-C9-C10-C11 63°; C9-C10-C11-C12 -95°", "delta_e_kj_per_mol": 4.6}

CC(=O)N[C@@H]1CO[C@@H](C#N)C1

{"conformer": "1", "shape": "C1-C2-N4-C5 -175°; C2-N4-C5-C6 -174°", "delta_e_kj_per_mol": 0.0}
{"conformer": "2", "shape": "C1-C2-N4-C5 -179°; C2-N4-C5-C6 65°", "delta_e_kj_per_mol": 2.3}
{"conformer": "3", "shape": "C1-C2-N4-C5 176°; C2-N4-C5-C6 -79°", "delta_e_kj_per_mol": 2.6}
{"conformer": "4", "shape": "C1-C2-N4-C5 178°; C2-N4-C5-C6 61°", "delta_e_kj_per_mol": 6.4}

CC(=O)N[C@@H]1CO[C@H](C#N)C1

{"conformer": "1", "shape": "C1-C2-N4-C5 -168°; C2-N4-C5-C6 179°", "delta_e_kj_per_mol": 0.0}
{"conformer": "2", "shape": "C1-C2-N4-C5 -176°; C2-N4-C5-C6 -162°", "delta_e_kj_per_mol": 0.2}
{"conformer": "3", "shape": "C1-C2-N4-C5 176°; C2-N4-C5-C6 -77°", "delta_e_kj_per_mol": 1.4}
{"conformer": "4", "shape": "C1-C2-N4-C5 178°; C2-N4-C5-C6 64°", "delta_e_kj_per_mol": 14.4}
{"conformer": "5", "shape": "C1-C2-N4-C5 12°; C2-N4-C5-C6 -163°", "delta_e_kj_per_mol": 23.4}

C#C[C@@H]1[C@@H](CS(=O)(=O)c2nc(C(C)(C)C)ns2)C[C@@H]1C(N)=O

{"conformer": "1", "shape": "C3-C4-C5-S6 -84°; C4-C5-S6-O7 -45°; C5-S6-C9-N10 39°; N10-C11-C12-C13 21°; C18-C19-C20-N21 170°", "delta_e_kj_per_mol": 0.0}
{"conformer": "2", "shape": "C3-C4-C5-S6 69°; C4-C5-S6-O7 -38°; C5-S6-C9-N10 37°; N10-C11-C12-C13 -59°; C18-C19-C20-N21 169°", "delta_e_kj_per_mol": 3.1}
{"conformer": "3", "shape": "C3-C4-C5-S6 -48°; C4-C5-S6-O7 -164°; C5-S6-C9-N10 -24°; N10-C11-C12-C13 -3°; C18-C19-C20-N21 164°", "delta_e_kj_per_mol": 3.9}
{"conformer": "4", "shape": "C3-C4-C5-S6 177°; C4-C5-S6-O7 70°; C5-S6-C9-N10 57°; N10-C11-C12-C13 -178°; C18-C19-C20-N21 166°", "delta_e_kj_per_mol": 8.3}
{"conformer": "5", "shape": "C3-C4-C5-S6 -65°; C4-C5-S6-O7 -61°; C5-S6-C9-N10 56°; N10-C11-C12-C13 -178°; C18-C19-C20-N21 173°", "delta_e_kj_per_mol": 9.6}